# Reaction enthalpies from bond strengths, calculated (gas phase, 298.15 K, bond dissociation enthalpies in kJ/mol, machine-learned potential, ±2 kJ/mol)

CC(C)c1nccs1 + hydrogen peroxide (OO) → 2-propanol (CC(C)O) + Oc1nccs1; broken C-C in CC(C)c1nccs1 429.3, O-O in hydrogen peroxide (OO) 209.5; formed C-O in 2-propanol (CC(C)O) 398.9, C-O in Oc1nccs1 473.4; ΔH 638.8 - 872.3 = -233.5 kJ/mol

CCc1csc(C(C)C)n1 + ammonia (N) → CC(C)c1nc(N)cs1 + ethane (CC); broken C-C in CCc1csc(C(C)C)n1 442.0, N-H in ammonia (N) 448.6; formed C-N in CC(C)c1nc(N)cs1 447.0, C-H in ethane (CC) 422.8; ΔH 890.6 - 869.8 = 20.8 kJ/mol